## Conformers, computed (isolated molecules, atoms numbered as in the SMILES, hydrogens last, ±0.4 kJ/mol)

### N[C@@]1(B(O)O)C[C@@H]2CCCC[C@H]2[C@H](N[C@@H]2CCCS2)N1

conformer,shape,relative energy (kJ/mol)
1,H21-N1-C2-B3 -160°; N1-C2-B3-O4 -165°; C2-B3-O4-H23 -180°; C2-B3-O5-H24 -3°; C12-C13-N14-C15 171°; N1 on C2 axial; B3 on C2 equatorial; C8 on C7 equatorial; C11 on C12 equatorial; N14 on C13 equatorial; C6 on C7 equatorial; C13 on C12 equatorial; hydrogen bond O5-H···N1 2.14 Å,0.00
2,H21-N1-C2-B3 -170°; N1-C2-B3-O4 -155°; C2-B3-O4-H23 3°; C2-B3-O5-H24 -3°; C12-C13-N14-C15 -71°; N1 on C2 axial; B3 on C2 equatorial; C8 on C7 equatorial; C11 on C12 equatorial; N14 on C13 equatorial; C6 on C7 equatorial; C13 on C12 equatorial; hydrogen bond O5-H···N1 2.27 Å,1.85
3,H21-N1-C2-B3 -177°; N1-C2-B3-O4 -117°; C2-B3-O4-H23 8°; C2-B3-O5-H24 -7°; C12-C13-N14-C15 -177°; N1 on C2 axial; B3 on C2 equatorial; C8 on C7 equatorial; C11 on C12 equatorial; N14 on C13 equatorial; C6 on C7 equatorial; C13 on C12 equatorial; hydrogen bond O4-H···N20 2.28 Å,3.03
4,H21-N1-C2-B3 54°; N1-C2-B3-O4 89°; C2-B3-O4-H23 8°; C2-B3-O5-H24 -5°; C12-C13-N14-C15 168°; N1 on C2 axial; B3 on C2 equatorial; C8 on C7 equatorial; C11 on C12 equatorial; N14 on C13 equatorial; C6 on C7 equatorial; C13 on C12 equatorial; hydrogen bond O5-H···N20 2.25 Å,15.50
5,H21-N1-C2-B3 170°; N1-C2-B3-O4 -11°; C2-B3-O4-H23 -177°; C2-B3-O5-H24 176°; C12-C13-N14-C15 173°; N1 on C2 axial; B3 on C2 equatorial; C8 on C7 equatorial; C11 on C12 equatorial; N14 on C13 equatorial; C6 on C7 equatorial; C13 on C12 equatorial,28.51

### CP(C)[C@@H]1CCC[C@H]2CCNC[C@H]2C1

conformer,shape,relative energy (kJ/mol)
1,C1-P2-C4-C5 -161°; C7 on C8 equatorial; C14 on C13 axial,0.00
2,C1-P2-C4-C5 89°; C7 on C8 equatorial; C14 on C13 axial,7.22
3,C1-P2-C4-C5 -67°; C7 on C8 axial; C14 on C13 equatorial,7.23
4,C1-P2-C4-C5 -177°,15.87
5,C1-P2-C4-C5 51°; C7 on C8 axial; C14 on C13 equatorial,15.95

### CSCNS(=O)(=O)c1cccc(N)c1

conformer,shape,relative energy (kJ/mol)
1,C1-S2-C3-N4 -67°; S2-C3-N4-S5 166°; C3-N4-S5-O6 -52°; N4-S5-C8-C9 84°; C11-C12-N13-H24 157°,0.00
2,C1-S2-C3-N4 -68°; S2-C3-N4-S5 166°; C3-N4-S5-O6 -51°; N4-S5-C8-C9 -91°; C11-C12-N13-H24 -26°,0.05
3,C1-S2-C3-N4 67°; S2-C3-N4-S5 -162°; C3-N4-S5-O6 50°; N4-S5-C8-C9 85°; C11-C12-N13-H24 -159°,1.14
4,C1-S2-C3-N4 -66°; S2-C3-N4-S5 155°; C3-N4-S5-O6 31°; N4-S5-C8-C9 -77°; C11-C12-N13-H24 -158°,4.29
5,C1-S2-C3-N4 -65°; S2-C3-N4-S5 151°; C3-N4-S5-O6 164°; N4-S5-C8-C9 101°; C11-C12-N13-H24 -159°,5.36

### CC(C)(C)C[C@@H](N)OC(F)(F)F

conformer,shape,relative energy (kJ/mol)
1,C1-C2-C5-C6 45°; C2-C5-C6-N7 63°; C5-C6-N7-H25 178°; C5-C6-O8-C9 142°; C6-O8-C9-F10 -65°,0.00
2,C1-C2-C5-C6 -170°; C2-C5-C6-N7 169°; C5-C6-N7-H25 179°; C5-C6-O8-C9 148°; C6-O8-C9-F10 175°,0.15
3,C1-C2-C5-C6 164°; C2-C5-C6-N7 66°; C5-C6-N7-H25 179°; C5-C6-O8-C9 -51°; C6-O8-C9-F10 -41°,11.10
4,C1-C2-C5-C6 -47°; C2-C5-C6-N7 -52°; C5-C6-N7-H25 64°; C5-C6-O8-C9 139°; C6-O8-C9-F10 175°,11.81